Calculated bonds broken and formed (gas phase, 298.15 K, bond dissociation enthalpies in kcal/mol, ±0.5 kcal/mol):

CC(=O)OC1CCCC(Cl)O1 + Cl → CC(=O)OC1(Cl)CCCC(Cl)O1 + [H][H]; broken C-H in CC(=O)OC1CCCC(Cl)O1 98.8, Cl-H in Cl 103.0; formed C-Cl in CC(=O)OC1(Cl)CCCC(Cl)O1 80.7, H-H in [H][H] 104.1; ΔH 201.8 - 184.8 = 17.0 kcal/mol